# Bond lengths and angles, calculated (isolated molecules, atoms numbered as in the SMILES, hydrogens last)

## CO[C@]1([C@@H](C)c2ccc([C@H](O)c3ccccc3)nc2)CO1

bond: length (Å)
C1-O2: 1.418
O2-C3: 1.378
C3-C4: 1.518
C4-C5: 1.529
C4-C6: 1.506
C6:C7: 1.399
C7:C8: 1.383
C8:C9: 1.395
C9-C10: 1.524
C10-O11: 1.403
C10-C12: 1.514
C12:C13: 1.391
C13:C14: 1.392
C14:C15: 1.389
C15:C16: 1.393
C16:C17: 1.389
C9:N18: 1.328
N18:C19: 1.339
C3-C20: 1.462
C20-O21: 1.452
O21-C3: 1.415
C19:C6: 1.387
C17:C12: 1.394
C1-H22: 1.085
C1-H23: 1.089
C1-H24: 1.091
C4-H25: 1.092
C5-H26: 1.087
C5-H27: 1.089
C5-H28: 1.089
C7-H29: 1.080
C8-H30: 1.081
C10-H31: 1.096
O11-H32: 0.970
C13-H33: 1.083
C14-H34: 1.081
C15-H35: 1.081
C16-H36: 1.081
C17-H37: 1.081
C19-H38: 1.084
C20-H39: 1.082
C20-H40: 1.081

angle: value (degrees)
C1-O2-C3: 116.5
O2-C3-C4: 108.4
O2-C3-C20: 123.0
O2-C3-O21: 117.1
C4-C3-C20: 123.5
C4-C3-O21: 116.0
C20-C3-O21: 60.6
C3-C4-C5: 109.7
C3-C4-C6: 112.2
C5-C4-C6: 112.1
C4-C6-C7: 122.6
C4-C6-C19: 120.4
C7-C6-C19: 117.0
C6-C7-C8: 119.4

## CO[C@]1([C@@H](C)c2ccc([C@@H](O)c3ccccc3)nc2)CO1

bond: length (Å)
C1-O2: 1.418
O2-C3: 1.378
C3-C4: 1.517
C4-C5: 1.530
C4-C6: 1.506
C6:C7: 1.399
C7:C8: 1.383
C8:C9: 1.395
C9-C10: 1.524
C10-O11: 1.404
C10-C12: 1.512
C12:C13: 1.394
C13:C14: 1.388
C14:C15: 1.393
C15:C16: 1.389
C16:C17: 1.393
C9:N18: 1.329
N18:C19: 1.339
C3-C20: 1.462
C20-O21: 1.452
O21-C3: 1.415
C19:C6: 1.387
C17:C12: 1.391
C1-H22: 1.089
C1-H23: 1.085
C1-H24: 1.091
C4-H25: 1.092
C5-H26: 1.089
C5-H27: 1.087
C5-H28: 1.089
C7-H29: 1.080
C8-H30: 1.081
C10-H31: 1.097
O11-H32: 0.970
C13-H33: 1.081
C14-H34: 1.081
C15-H35: 1.081
C16-H36: 1.081
C17-H37: 1.083
C19-H38: 1.084
C20-H39: 1.082
C20-H40: 1.081

angle: value (degrees)
C1-O2-C3: 116.6
O2-C3-C4: 108.4
O2-C3-C20: 122.9
O2-C3-O21: 117.1
C4-C3-C20: 123.5
C4-C3-O21: 116.1
C20-C3-O21: 60.6
C3-C4-C5: 109.7
C3-C4-C6: 112.6
C5-C4-C6: 111.8
C4-C6-C7: 122.6
C4-C6-C19: 120.4
C7-C6-C19: 117.0
C6-C7-C8: 119.5